## Conformers of CC(=O)[C@@H]1CCC[C@H](Br)C1, computed (isolated molecules, atoms numbered as in the SMILES, hydrogens last, machine-learned potential, ±0.1 kcal/mol)

conformer	shape	ΔE (kcal/mol)
1	C1-C2-C4-C5 -164°; C2 on C4 equatorial; Br9 on C8 equatorial	0.00
2	C1-C2-C4-C5 -75°; C2 on C4 equatorial; Br9 on C8 equatorial	0.09
3	C1-C2-C4-C5 45°; C2 on C4 equatorial; Br9 on C8 equatorial	0.71
4	C1-C2-C4-C5 -168°	5.77
5	C1-C2-C4-C5 -66°	5.98